Calculated bond dissociation enthalpies (isolated molecules, 298.15 K, some bonds left out, ±0.6 kcal/mol):

CC(=O)C1CN(Cc2ccccc2)CCO1:

| bond | radicals formed | bond dissociation enthalpy (kcal/mol) |
| --- | --- | --- |
| C-C | [CH3] + O=[C]C1CN(Cc2ccccc2)CCO1 | 85.8 |
| C-C | C[C]=O + [CH]1CN(Cc2ccccc2)CCO1 | 81.3 |
| C-N | CC(=O)C1C[N]CCO1 + [CH2]c1ccccc1 | 70.1 |
| C-C | [CH2]N1CCOC(C(C)=O)C1 + [c]1ccccc1 | 96.2 |
| C-H | [CH2]C(=O)C1CN(Cc2ccccc2)CCO1 + [H] | 95.5 |
| C-H | CC(=O)C1[CH]N(Cc2ccccc2)CCO1 + [H] | 92.9 |
| C-H | CC(=O)C1CN([CH]c2ccccc2)CCO1 + [H] | 85.3 |
| C-H | CC(=O)C1CN(Cc2[c]cccc2)CCO1 + [H] | 112.7 |
| C-H | CC(=O)C1CN(Cc2c[c]ccc2)CCO1 + [H] | 112.4 |
| C-H | CC(=O)C1CN(Cc2cc[c]cc2)CCO1 + [H] | 112.8 |
| C-H | CC(=O)C1CN(Cc2ccccc2)[CH]CO1 + [H] | 93.4 |
| C-H | CC(=O)C1CN(Cc2ccccc2)C[CH]O1 + [H] | 97.6 |

COP(=O)(CC(=O)NCNC(C)=O)OC:

| bond | radicals formed | bond dissociation enthalpy (kcal/mol) |
| --- | --- | --- |
| C-O | [CH3] + COP([O])(=O)CC(=O)NCNC(C)=O | 94.7 |
| O-P | C[O] + CO[P](=O)CC(=O)NCNC(C)=O | 112.3 |
| C-P | CO[P](=O)OC + [CH2]C(=O)NCNC(C)=O | 90.1 |
| C-C | [CH2]P(=O)(OC)OC + CC(=O)NCN[C]=O | 91.3 |
| C-N | COP(=O)(C[C]=O)OC + CC(=O)NC[NH] | 103.4 |
| C-N | COP(=O)(CC([NH])=O)OC + [CH2]NC(C)=O | 95.6 |
| C-N | [CH2]NC(=O)CP(=O)(OC)OC + CC([NH])=O | 92.4 |
| C-N | COP(=O)(CC(=O)NC[NH])OC + C[C]=O | 98.0 |
| C-C | COP(=O)(CC(=O)NCN[C]=O)OC + [CH3] | 89.8 |
| C-H | [CH2]OP(=O)(CC(=O)NCNC(C)=O)OC + [H] | 100.9 |
| C-H | COP(=O)([CH]C(=O)NCNC(C)=O)OC + [H] | 100.6 |
| N-H | COP(=O)(CC(=O)[N]CNC(C)=O)OC + [H] | 109.6 |
| C-H | COP(=O)(CC(=O)N[CH]NC(C)=O)OC + [H] | 93.9 |
| N-H | COP(=O)(CC(=O)NC[N]C(C)=O)OC + [H] | 110.9 |
| C-H | [CH2]C(=O)NCNC(=O)CP(=O)(OC)OC + [H] | 98.3 |

CC(C)(C)C1CCCC(Cc2ccccc2)O1:

| bond | radicals formed | bond dissociation enthalpy (kcal/mol) |
| --- | --- | --- |
| C-C | [CH3] + C[C](C)C1CCCC(Cc2ccccc2)O1 | 88.0 |
| C-C | C[C](C)C + [CH]1CCCC(Cc2ccccc2)O1 | 85.1 |
| C-C | CC(C)(C)C1CCC[CH]O1 + [CH2]c1ccccc1 | 77.3 |
| C-C | [CH2]C1CCCC(C(C)(C)C)O1 + [c]1ccccc1 | 104.8 |
| C-H | [CH2]C(C)(C)C1CCCC(Cc2ccccc2)O1 + [H] | 101.9 |
| C-H | CC(C)(C)[C]1CCCC(Cc2ccccc2)O1 + [H] | 95.4 |
| C-H | CC(C)(C)C1[CH]CCC(Cc2ccccc2)O1 + [H] | 100.1 |
| C-H | CC(C)(C)C1C[CH]CC(Cc2ccccc2)O1 + [H] | 98.8 |
| C-H | CC(C)(C)C1CC[CH]C(Cc2ccccc2)O1 + [H] | 100.7 |
| C-H | CC(C)(C)C1CCC[C](Cc2ccccc2)O1 + [H] | 95.1 |
| C-H | CC(C)(C)C1CCCC([CH]c2ccccc2)O1 + [H] | 89.9 |
| C-H | CC(C)(C)C1CCCC(Cc2[c]cccc2)O1 + [H] | 113.0 |
| C-H | CC(C)(C)C1CCCC(Cc2c[c]ccc2)O1 + [H] | 112.4 |
| C-H | CC(C)(C)C1CCCC(Cc2cc[c]cc2)O1 + [H] | 112.8 |